Distorted molecules: computed positions (Å) and forces (eV/Å, ±0.009); atoms in the order of the SMILES, hydrogens last

**CC(=O)N/C(=C\Oc1ccccc1)C1CC1**

Energy above the relaxed shape: 0.531 eV

atom	x (Å)	y (Å)	z (Å)	Fx (eV/Å)	Fy (eV/Å)	Fz (eV/Å)
C1	2.080	-1.177	-3.499	3.279	-2.492	1.516
C2	2.411	-1.089	-1.993	-0.216	-0.505	-0.637
O3	3.452	-1.522	-1.521	-0.625	0.423	-0.266
N4	1.380	-0.555	-1.274	-0.277	0.452	1.339
C5	1.354	-0.351	0.155	1.067	-1.122	-1.744
C6	0.475	0.489	0.637	-1.987	2.067	0.825
O7	-0.323	1.270	-0.236	0.677	-0.784	0.611
C8	-1.614	1.539	0.168	0.909	0.753	-1.054
C9	-2.197	2.643	-0.446	-1.356	0.856	-0.245
C10	-3.539	2.987	-0.144	2.464	-2.860	1.372
C11	-4.227	2.210	0.811	0.573	0.520	-0.661
C12	-3.631	1.124	1.423	1.733	0.777	-1.479
C13	-2.294	0.783	1.060	-2.057	-0.246	1.263
C14	2.258	-1.140	1.017	0.445	0.595	0.145
C15	1.938	-2.551	1.288	-1.226	-0.870	-0.145
C16	1.782	-1.527	2.404	0.843	-0.670	-0.971
H17	3.005	-0.871	-3.996	-0.338	-0.079	-0.173
H18	1.291	-0.609	-3.775	-2.447	1.729	-0.906
H19	1.907	-2.257	-3.728	0.075	0.894	0.108
H20	0.598	-0.115	-1.757	0.537	-0.253	0.110
H21	0.342	0.720	1.709	0.188	-0.267	-0.824
H22	-1.634	3.234	-1.171	-0.080	-0.288	0.306
H23	-3.981	3.803	-0.578	-0.985	1.781	-1.010
H24	-5.213	2.528	1.025	-0.880	-0.047	0.437
H25	-4.125	0.549	2.145	-0.671	-0.694	0.822
H26	-1.869	-0.077	1.514	0.452	-0.541	0.215
H27	3.325	-0.935	0.906	-0.484	0.051	0.031
H28	1.010	-2.973	0.855	0.662	0.449	0.314
H29	2.745	-3.260	1.317	0.186	-0.020	0.120
H30	2.543	-1.583	3.158	-0.061	0.211	0.310
H31	0.785	-1.291	2.690	-0.399	0.182	0.269

**O=C(O)[C@H](CO)Cc1ccc([N+](=O)[O-])cc1**

Energy above the relaxed shape: 0.180 eV

atom	x (Å)	y (Å)	z (Å)	Fx (eV/Å)	Fy (eV/Å)	Fz (eV/Å)
O1	-0.896	-1.108	-2.582	-0.044	0.069	0.039
C2	-0.768	-0.028	-2.051	0.195	0.019	-0.007
O3	-1.811	0.686	-1.609	4.077	2.592	0.862
C4	0.560	0.648	-1.822	-0.032	-0.019	0.001
C5	1.339	0.686	-3.140	0.040	0.021	0.010
O6	1.720	-0.591	-3.595	0.006	-0.004	-0.005
C7	1.344	-0.104	-0.734	0.018	0.016	0.009
C8	0.596	-0.163	0.568	0.012	0.011	0.003
C9	-0.198	-1.267	0.882	0.006	-0.001	-0.018
C10	-0.941	-1.302	2.054	-0.009	-0.007	0.008
C11	-0.872	-0.216	2.912	0.011	0.027	-0.004
N12	-1.659	-0.240	4.150	0.033	0.005	-0.026
O13	-2.376	-1.210	4.347	-0.015	-0.017	0.016
O14	-1.552	0.713	4.908	-0.007	0.006	0.009
C15	-0.085	0.893	2.640	-0.027	-0.014	0.012
C16	0.644	0.910	1.460	-0.019	-0.032	0.008
H17	-2.540	0.204	-1.771	-4.230	-2.653	-0.881
H18	0.368	1.671	-1.494	0.000	-0.008	-0.006
H19	0.747	1.215	-3.894	-0.003	0.000	-0.008
H20	2.259	1.248	-2.984	-0.014	-0.010	-0.006
H21	0.924	-1.133	-3.616	-0.007	-0.008	-0.002
H22	2.297	0.410	-0.597	-0.011	-0.011	-0.004
H23	1.562	-1.107	-1.096	-0.001	-0.005	-0.001
H24	-0.238	-2.106	0.199	0.001	0.009	0.005
H25	-1.562	-2.145	2.310	-0.001	-0.007	-0.003
H26	-0.057	1.712	3.340	0.003	0.000	-0.001
H27	1.262	1.767	1.232	0.018	0.021	-0.011

**C=CC/C(O)=C/C(=O)CC(F)F**

Energy above the relaxed shape: 2.963 eV

atom	x (Å)	y (Å)	z (Å)	Fx (eV/Å)	Fy (eV/Å)	Fz (eV/Å)
C1	0.740	1.631	-3.355	-8.709	-2.949	7.170
C2	-0.447	1.144	-2.628	6.741	1.995	-3.042
C3	-0.946	1.796	-1.457	-2.825	1.390	0.167
C4	-0.845	1.157	-0.160	-0.587	-0.700	2.473
O5	-1.662	1.696	0.866	1.348	-0.694	-2.784
C6	-0.011	0.105	0.084	-0.478	0.004	1.585
C7	-0.025	-0.435	1.457	3.833	-2.181	-1.249
O8	-0.711	-0.141	2.398	-1.189	0.650	0.798
C9	1.166	-1.573	1.747	-3.103	1.276	-5.580
C10	0.534	-2.701	2.368	0.718	1.463	5.093
F11	-0.224	-3.393	1.644	-3.311	-2.051	-3.734
F12	1.491	-3.514	2.758	2.829	-2.223	0.911
H13	0.975	2.556	-3.221	1.966	5.387	1.130
H14	1.027	1.149	-4.106	2.462	-3.911	-6.103
H15	-0.834	0.222	-2.911	-0.658	-1.536	-0.299
H16	-0.696	2.817	-1.313	0.961	1.086	-0.192
H17	-2.009	1.926	-1.691	-0.421	-0.153	0.535
H18	-1.537	1.122	1.647	0.133	-0.079	0.115
H19	0.738	-0.330	-0.587	-0.764	0.525	0.035
H20	1.956	-1.147	2.226	1.857	1.049	1.746
H21	1.552	-1.986	0.733	-0.516	0.867	1.482
H22	0.010	-2.505	3.311	-0.285	0.785	-0.258